## Deprotonation enthalpies (computed, isolated molecules, 298.15 K, machine-learned potential, ±0.5 kcal/mol)

### O=C(O)CC(O)COP(=O)(O)O

ion formed: atom; deprotonation enthalpy (kcal/mol)
- O=C(O)CC(O)COP(=O)([O-])O: O; 314.4
- O=C([O-])CC(O)COP(=O)(O)O: O; 319.5
- O=C(O)[CH-]C(O)COP(=O)(O)O: C; 342.0

### C=Cc1cc(C(=O)O)n[nH]1

- C=Cc1cc(C(=O)O)n[n-]1: N; 329.8
- C=Cc1cc(C(=O)[O-])n[nH]1: O; 343.7

### C=CCCC=NO

- C=CCCC=N[O-]: O; 361.3

### Nc1ccc(C(N)(O)Cc2cccs2)cc1

- Nc1ccc(C(N)([O-])Cc2cccs2)cc1: O; 357.7
- [NH-]c1ccc(C(N)(O)Cc2cccs2)cc1: N; 360.7
- [NH-]C(O)(Cc1cccs1)c1ccc(N)cc1: N; 372.5

### COc1nc(OC(C)=O)co1

- [CH2-]C(=O)Oc1coc(OC)n1: C; 360.8

### CS(=O)(=O)N1CCC([N+](=O)[O-])CC1=O

- CS(=O)(=O)N1CCC([N+](=O)[O-])[CH-]C1=O: C; 340.1
- CS(=O)(=O)N1CC[C-]([N+](=O)[O-])CC1=O: C; 341.6
- [CH2-]S(=O)(=O)N1CCC([N+](=O)[O-])CC1=O: C; 354.1